## Geometry and vibrations of BC[SiH3], CH7BSi (calculated, gas phase, Å, at the energy minimum)

Frequencies (harmonic, cm-1): 93, 192, 224, 567, 599, 657, 692, 935, 945, 955, 971, 972, 1052, 1075, 1121, 1275, 1444, 2256, 2259, 2260, 2585, 2660, 3048, 3116
Zero-point energy: 191 kJ/mol
Entropy at 298.15 K (vibrations below 60 cm^-1 counted as 60): 301.6 J/(mol K)
Rotational constants (GHz): 22.158, 5.556, 5.029

10
CH7BSi
B -0.830 0.756 -1.042
C 0.213 0.787 0.085
Si 0.447 -0.992 0.670
H -1.993 0.840 -0.793
H -0.496 0.570 -2.170
H 1.208 1.106 -0.229
H -0.098 1.334 0.976
H 1.449 -1.012 1.751
H 0.920 -1.846 -0.435
H -0.821 -1.543 1.186